## Conformers, calculated (isolated molecules, atoms numbered as in the SMILES, hydrogens last, ±0.1 kcal/mol)

### CC(C)[C@]1(/C=N/c2nccs2)CCC[C@@]2(C#N)CCCOC[C@@H]21

conformer	shape	ΔE (kcal/mol)
1	C1-C2-C4-C5 -54°; C2-C4-C5-N6 149°; C5-N6-C7-N8 -19°; C2 on C4 axial; C5 on C4 equatorial; C16 on C15 axial; C18 on C15 equatorial; C22 on C23 equatorial	0.00
2	C1-C2-C4-C5 68°; C2-C4-C5-N6 -11°; C5-N6-C7-N8 11°; C2 on C4 axial; C5 on C4 equatorial; C16 on C15 axial; C18 on C15 equatorial; C22 on C23 equatorial	1.13
3	C1-C2-C4-C5 -61°; C2-C4-C5-N6 -5°; C5-N6-C7-N8 -7°; C2 on C4 axial; C5 on C4 equatorial; C16 on C15 axial; C18 on C15 equatorial; C22 on C23 equatorial	1.20
4	C1-C2-C4-C5 86°; C2-C4-C5-N6 -42°; C5-N6-C7-N8 -15°; C2 on C4 axial; C5 on C4 equatorial; C16 on C15 axial; C18 on C15 equatorial; C22 on C23 equatorial	2.60
5	C1-C2-C4-C5 -40°; C2-C4-C5-N6 138°; C5-N6-C7-N8 -24°; C2 on C4 axial; C5 on C4 equatorial; C16 on C15 axial; C18 on C15 equatorial; C22 on C23 equatorial	2.62

### CC(C)C1(C=O)CCCCC1

conformer	shape	ΔE (kcal/mol)
1	C1-C2-C4-C5 67°; C2-C4-C5-O6 -110°; C2 on C4 equatorial; C5 on C4 axial	0.00
2	C1-C2-C4-C5 -56°; C2-C4-C5-O6 -96°; C2 on C4 equatorial; C5 on C4 axial	0.44
3	C1-C2-C4-C5 -175°; C2-C4-C5-O6 -86°; C2 on C4 equatorial; C5 on C4 axial	1.01
4	C1-C2-C4-C5 63°; C2-C4-C5-O6 0°; C2 on C4 axial; C5 on C4 equatorial	1.96
5	C1-C2-C4-C5 -61°; C2-C4-C5-O6 -11°; C2 on C4 equatorial; C5 on C4 axial	3.67